Geometry (calculated, isolated molecules, Å, at the energy minimum)

NCOC(=O)/C=C\c1ccccc1, C10H11NO2:

24
C10H11NO2
N -3.7537 -1.8922 1.1597
C -2.6801 -2.8152 1.2063
O -1.6831 -2.6601 0.1531
C -0.8901 -1.5814 0.2885
O -1.0010 -0.8060 1.2131
C 0.0677 -1.5367 -0.8311
C 0.9460 -0.5841 -1.2052
C 1.3311 0.7410 -0.7129
C 0.9386 1.3178 0.5022
C 1.3828 2.5873 0.8484
C 2.2184 3.3072 0.0011
C 2.6204 2.7452 -1.2053
C 2.1844 1.4750 -1.5512
H -3.4286 -0.9507 1.3195
H -4.2565 -1.9354 0.2863
H -3.0407 -3.8264 1.0549
H -2.1660 -2.7294 2.1585
H 0.0169 -2.4157 -1.4578
H 1.4915 -0.8474 -2.1059
H 0.2916 0.7692 1.1646
H 1.0729 3.0161 1.7910
H 2.5569 4.2949 0.2802
H 3.2749 3.2900 -1.8706
H 2.5057 1.0372 -2.4874

Rotational constants (GHz): 2.207, 0.354, 0.315

COCC=C=Cc1ccc(C(F)(F)F)cc1, C12H11F3O:

27
C12H11F3O
C -1.6962 -2.4069 2.3106
O -1.1628 -3.6890 2.0598
C -0.5328 -3.7727 0.8008
C 0.7466 -2.9757 0.7411
C 0.9829 -2.0727 -0.1727
C 1.1889 -1.1737 -1.1089
C 0.8466 0.2506 -0.9926
C 0.2650 0.7801 0.1656
C -0.0427 2.1260 0.2461
C 0.2274 2.9672 -0.8333
C -0.1425 4.4152 -0.7315
F 0.2646 4.9498 0.4276
F -1.4717 4.5914 -0.7861
F 0.3893 5.1457 -1.7152
C 0.8013 2.4582 -1.9887
C 1.1086 1.1044 -2.0633
H -0.9086 -1.6569 2.4189
H -2.2576 -2.4716 3.2376
H -2.3655 -2.0974 1.5019
H -0.3131 -4.8289 0.6520
H -1.2090 -3.4382 0.0074
H 1.4929 -3.1883 1.4997
H 1.6473 -1.4907 -2.0391
H 0.0598 0.1268 1.0028
H -0.4873 2.5298 1.1446
H 1.0103 3.1117 -2.8223
H 1.5583 0.7058 -2.9628

Rotational constants (GHz): 1.161, 0.197, 0.177

O=C(N[C@@H]1CCCCN1)[C@]1(/C=N/O)CN[C@@H]2CCN[C@H]2C1, C14H25N5O2:

46
C14H25N5O2
O 1.1714 1.6653 -0.6024
C 1.2056 0.4883 -0.2660
N 1.2668 0.1102 1.0275
C 1.2066 1.0893 2.1188
C 1.4488 0.3468 3.4391
C 0.6707 1.0055 4.5700
C -0.8351 0.9091 4.2912
C -1.1058 1.0150 2.7827
N -0.0436 1.8119 2.1865
C 1.1412 -0.6704 -1.2811
C 2.2408 -1.6384 -0.9579
N 1.9814 -2.7756 -0.4476
O 3.1630 -3.4929 -0.2125
C 1.4027 -0.1163 -2.7077
N 0.3601 0.7336 -3.2668
C -0.9168 0.0604 -3.1532
C -2.1602 0.8326 -3.5653
C -3.2893 0.1143 -2.7752
N -2.6514 -0.8318 -1.8212
C -1.2749 -0.3593 -1.7311
C -0.2530 -1.3331 -1.1970
H 1.2746 -0.8736 1.2398
H 1.9924 1.8193 1.9291
H 1.1052 -0.6881 3.3400
H 2.5167 0.3065 3.6478
H 0.9664 2.0512 4.6424
H 0.9138 0.5320 5.5207
H -1.3556 1.7060 4.8213
H -1.2260 -0.0388 4.6652
H -2.0599 1.5021 2.5922
H -1.1682 0.0126 2.3362
H -0.2773 2.1737 1.2726
H 3.2726 -1.3466 -1.1504
H 2.8364 -4.3267 0.1330
H 1.5277 -0.9778 -3.3701
H 2.3400 0.4393 -2.7043
H 0.3380 1.5898 -2.7237
H -0.8523 -0.8616 -3.7475
H -2.3254 0.8299 -4.6401
H -2.0642 1.8713 -3.2443
H -3.8825 0.8345 -2.2139
H -3.9676 -0.4298 -3.4291
H -2.6379 -1.7533 -2.2444
H -1.2790 0.5454 -1.1084
H -0.4756 -1.6480 -0.1776
H -0.2412 -2.2340 -1.8174

Rotational constants (GHz): 0.383, 0.223, 0.172

O=C(N[C@@H]1CCCCN1)[C@]1(/C=N/O)CN[C@H]2CCN[C@@H]2C1, C14H25N5O2:

46
C14H25N5O2
O 0.3919 0.2970 -1.8704
C 0.3400 0.4649 -0.6594
N -0.1868 1.5643 -0.0819
C -0.6749 2.6969 -0.8492
C -1.9565 2.3518 -1.6066
C -2.4411 3.5693 -2.3890
C -1.3327 4.1031 -3.2889
C -0.0768 4.3779 -2.4670
N 0.3853 3.2241 -1.6993
C 0.8150 -0.6250 0.3230
C 1.7282 -0.0543 1.3809
N 1.2593 0.6679 2.3180
O 2.2820 1.1150 3.1668
C 1.5990 -1.6791 -0.4699
N 1.9757 -2.7870 0.4098
C 0.7662 -3.4442 0.8662
C 0.9143 -4.6410 1.7894
C -0.4401 -4.6580 2.5355
N -1.0794 -3.3534 2.2294
C -0.0132 -2.4876 1.7448
C -0.4445 -1.2678 0.9606
H -0.0196 1.6845 0.9041
H -0.9101 3.4776 -0.1196
H -2.7158 2.0180 -0.8972
H -1.7435 1.5249 -2.2856
H -2.7402 4.3552 -1.6876
H -3.3259 3.3134 -2.9720
H -1.0998 3.3634 -4.0599
H -1.6538 5.0141 -3.7974
H 0.7424 4.7079 -3.1048
H -0.2787 5.1882 -1.7593
H 0.6561 2.4797 -2.3345
H 2.7930 -0.2645 1.3276
H 1.8025 1.6137 3.8318
H 2.4989 -1.2240 -0.8835
H 0.9766 -2.0013 -1.3104
H 2.5608 -3.4339 -0.1029
H 0.1105 -3.7159 0.0234
H 1.7376 -4.4518 2.4786
H 1.1109 -5.5750 1.2662
H -1.0805 -5.4652 2.1835
H -0.2851 -4.7995 3.6068
H -1.5327 -2.9688 3.0457
H 0.6673 -2.1686 2.5476
H -1.1313 -1.5720 0.1671
H -0.9503 -0.5351 1.5895

Rotational constants (GHz): 0.614, 0.153, 0.143

C=C(C)/C(C)=C/N(C)C, C8H15N:

24
C8H15N
C -2.7038 -1.1333 1.1082
C -1.4578 -1.2160 0.6080
C -0.8509 -2.5823 0.4207
C -0.6812 -0.0173 0.2509
C -1.4044 1.2993 0.3506
C 0.6075 -0.1909 -0.1342
N 1.6460 0.6919 -0.3651
C 1.5378 2.1180 -0.1800
C 2.5948 0.3002 -1.3848
H -3.2013 -0.1923 1.2838
H -3.2495 -2.0308 1.3627
H -0.5439 -2.7451 -0.6133
H 0.0275 -2.7229 1.0515
H -1.5781 -3.3477 0.6808
H -2.3848 1.2105 -0.1172
H -0.8837 2.1028 -0.1536
H -1.5712 1.5957 1.3887
H 0.9541 -1.2098 -0.2432
H 1.0165 2.3355 0.7475
H 2.5455 2.5273 -0.1100
H 1.0266 2.6272 -1.0058
H 2.2585 0.5673 -2.3941
H 2.7453 -0.7769 -1.3503
H 3.5506 0.7897 -1.2017

Rotational constants (GHz): 2.841, 0.958, 0.742

Brc1nc2ccc(C3CC3)cc2[nH]1, C10H9BrN2:

22
C10H9BrN2
Br -4.9969 -2.1915 1.7615
C -3.2855 -1.5795 1.3637
N -2.2180 -1.8412 2.0482
C -1.2120 -1.1680 1.3590
C 0.1533 -1.0878 1.6298
C 0.9414 -0.3431 0.7709
C 0.4106 0.3267 -0.3531
C 1.2807 1.1166 -1.2599
C 2.6909 0.6719 -1.5574
C 2.4570 1.8919 -0.7213
C -0.9501 0.2496 -0.6252
C -1.7360 -0.5016 0.2430
N -3.0879 -0.7850 0.2689
H 0.5747 -1.5957 2.4849
H 2.0024 -0.2738 0.9705
H 0.7535 1.5795 -2.0827
H 3.0338 -0.2245 -1.0628
H 3.0554 0.8055 -2.5644
H 2.6411 1.8227 0.3405
H 2.6617 2.8569 -1.1586
H -1.3711 0.7572 -1.4828
H -3.7989 -0.4869 -0.3725

Rotational constants (GHz): 2.911, 0.216, 0.204